## Enthalpies of isomers (calculated, isolated molecules, 298.15 K)

### C11H11F3N6O2 (±0.3 kcal/mol)

isomer: enthalpy above the lowest of these (kcal/mol)
- C#C[C@H](C(N)=O)n1nc(C#N)c([C@H](COC(F)(F)F)NC)n1: 0.0
- C#C[C@H](C(N)=O)n1nc(C#N)c([C@@H](COC(F)(F)F)NC)n1: 0.8

### C5H7FOS (±0.4 kcal/mol)

- CC(=O)CC(=S)CF: 0.0
- CS/C=C\C(=O)CF: 3.0
- C=C[C@H](F)O/C=C\S: 18.5
- C[S@](=O)C=C=CCF: 46.3
- C[S@](=O)C#CCCF: 50.0

### C7H14O3S2 (±0.2 kcal/mol)

- CS(=O)(=O)[C@H]1CSC[C@@H]1CCO: 0.0
- CS(=O)(=O)[C@H]1CSC[C@H]1CCO: 2.0

### C17H33N3O2 (±0.3 kcal/mol)

- CN(C)[C@H]1N[C@H]2COCC[C@H]2[C@@H]1OC[C@H]1CCC[C@@H](CN)C1: 0.0
- CN(C)[C@H]1N[C@H]2COCC[C@H]2[C@H]1OC[C@H]1CCC[C@@H](CN)C1: 4.6
- CN(C)[C@H]1N[C@H]2COCC[C@@H]2[C@H]1OC[C@H]1CCC[C@@H](CN)C1: 5.8

### C7H13NO (±0.19 kcal/mol)

- CC(C)[C@H]1N[C@@H]1[C@@H]1CO1: 0.0
- CC(C)[C@H]1N[C@@H]1[C@H]1CO1: 0.5
- CC(C)[C@H]1N[C@H]1[C@@H]1CO1: 1.5
- CC(C)[C@H]1N[C@H]1[C@H]1CO1: 2.0

### C10H9NO2 (±0.6 kcal/mol)

- Cc1ccc2cc(C(N)=O)oc2c1: 0.0
- NCc1cc2ccc(C=O)cc2o1: 21.8

### C7H9NO (±0.19 kcal/mol)

- CO/C(=C\C#N)C1CC1: 0.0
- CO/C(=C/C#N)C1CC1: 0.3

### C12H12N4O4S (±0.3 kcal/mol)

- O=S(=O)(Nc1ccccn1)c1ccc(/C=N/O)c(NO)c1: 0.0
- O=S(=O)(Nc1ccccn1)c1ccc(/C=N\O)c(NO)c1: 3.4